Conformers of C=C(/C=C\C(=O)O)B(O)O (computed, isolated molecules, atoms numbered as in the SMILES, hydrogens last, ±0.4 kJ/mol):

conformer: shape | ΔE (kJ/mol)
1: C1-C2-C3-C4 -154°; C3-C4-C5-O6 7°; C4-C5-O7-H15 -179°; C1-C2-B8-O9 -127°; C2-B8-O9-H16 177° | 0.00
2: C1-C2-C3-C4 150°; C3-C4-C5-O6 -2°; C4-C5-O7-H15 179°; C1-C2-B8-O9 -36°; C2-B8-O9-H16 174° | 3.05
3: C1-C2-C3-C4 -152°; C3-C4-C5-O6 3°; C4-C5-O7-H15 -178°; C1-C2-B8-O9 -130°; C2-B8-O9-H16 -180° | 11.55
4: C1-C2-C3-C4 -149°; C3-C4-C5-O6 -163°; C4-C5-O7-H15 179°; C1-C2-B8-O9 -143°; C2-B8-O9-H16 178° | 21.65
5: C1-C2-C3-C4 73°; C3-C4-C5-O6 17°; C4-C5-O7-H15 -179°; C1-C2-B8-O9 176°; C2-B8-O9-H16 179° | 27.99